Calculated isomers of C4H9NOS2 (isolated molecules, 298.15 K, ±0.8 kJ/mol)

{"isomer": "CSC/C(=N\\O)SC", "relative_enthalpy_kj_per_mol": 0.0}
{"isomer": "CSC/C(=N/O)SC", "relative_enthalpy_kj_per_mol": 6.8}